Conformers, computed (isolated molecules, atoms numbered as in the SMILES, hydrogens last, machine-learned potential, ±0.004 eV)

CN(C)[C@]12CC[C@@H]1SCCC[C@@H]2NCc1cncc(C(N)=O)c1

conformer	shape	relative energy (eV)
1	C1-N2-C4-C5 -78°; C11-C12-N13-C14 81°; C12-N13-C14-C15 75°; N13-C14-C15-C16 59°; C18-C19-C20-N21 18°	0.000
2	C1-N2-C4-C5 48°; C11-C12-N13-C14 75°; C12-N13-C14-C15 -93°; N13-C14-C15-C16 145°; C18-C19-C20-N21 -161°	0.039
3	C1-N2-C4-C5 -78°; C11-C12-N13-C14 84°; C12-N13-C14-C15 -178°; N13-C14-C15-C16 129°; C18-C19-C20-N21 -16°	0.044
4	C1-N2-C4-C5 -73°; C11-C12-N13-C14 168°; C12-N13-C14-C15 -170°; N13-C14-C15-C16 -82°; C18-C19-C20-N21 15°	0.060
5	C1-N2-C4-C5 -76°; C11-C12-N13-C14 146°; C12-N13-C14-C15 -54°; N13-C14-C15-C16 -72°; C18-C19-C20-N21 -19°	0.088

CN(C)[C@]12CCC[C@H](S)N[C@]1(Cl)COCC2

conformer	shape	relative energy (eV)
1	C1-N2-C4-C5 79°; C7-C8-S9-H30 -53°; N2 on C4 axial; C5 on C4 equatorial; N10 on C11 equatorial; Cl12 on C11 axial	0.000
2	C1-N2-C4-C5 79°; C7-C8-S9-H30 162°; N2 on C4 axial; C5 on C4 equatorial; N10 on C11 equatorial; Cl12 on C11 axial	0.030
3	C1-N2-C4-C5 53°; C7-C8-S9-H30 177°; N2 on C4 axial; C5 on C4 equatorial; N10 on C11 equatorial; Cl12 on C11 axial	0.043
4	C1-N2-C4-C5 -71°; C7-C8-S9-H30 85°; N2 on C4 axial; C5 on C4 equatorial; N10 on C11 equatorial; Cl12 on C11 axial	0.067
5	C1-N2-C4-C5 -70°; C7-C8-S9-H30 164°	0.170

CN(C)[C@]12CCC[C@H](S)N[C@@]1(Cl)COCC2

conformer	shape	relative energy (eV)
1	C1-N2-C4-C5 42°; C7-C8-S9-H30 -63°; N2 on C4 axial; C5 on C4 equatorial; N10 on C11 axial; Cl12 on C11 equatorial	0.000
2	C1-N2-C4-C5 -76°; C7-C8-S9-H30 -62°; N2 on C4 axial; C5 on C4 equatorial; N10 on C11 axial; Cl12 on C11 equatorial	0.249
3	C1-N2-C4-C5 -75°; C7-C8-S9-H30 103°; N2 on C4 axial; C5 on C4 equatorial; N10 on C11 axial; Cl12 on C11 equatorial	0.293
4	C1-N2-C4-C5 -70°; C7-C8-S9-H30 -59°	0.431

CN(C)[C@]12CCC[C@@H](S)N[C@@]1(Cl)COCC2

conformer	shape	relative energy (eV)
1	C1-N2-C4-C5 41°; C7-C8-S9-H30 58°; N2 on C4 axial; C5 on C4 equatorial; N10 on C11 axial; Cl12 on C11 equatorial	0.000
2	C1-N2-C4-C5 -82°; C7-C8-S9-H30 -176°; N2 on C4 axial; C5 on C4 equatorial; N10 on C11 axial; Cl12 on C11 equatorial	0.044
3	C1-N2-C4-C5 -141°; C7-C8-S9-H30 63°; N2 on C4 axial; C5 on C4 equatorial; N10 on C11 axial; Cl12 on C11 equatorial	0.054
4	C1-N2-C4-C5 -166°; C7-C8-S9-H30 54°	0.054
5	C1-N2-C4-C5 -42°; C7-C8-S9-H30 68°	0.085

CN(C)[C@]12CCC[C@H]1CCC[C@@]2(B(O)O)C(=O)c1cc[nH]c1

conformer	shape	relative energy (eV)
1	C1-N2-C4-C5 -41°; C11-C12-B13-O14 -149°; C12-B13-O14-H42 -10°; C12-B13-O15-H43 175°; C11-C12-C16-O17 -129°; N2 on C4 equatorial; C5 on C4 axial; C7 on C8 equatorial; B13 on C12 axial; C16 on C12 equatorial; hydrogen bond O14-H···N2 1.79 Å	0.000
2	C1-N2-C4-C5 140°; C11-C12-B13-O14 -70°; C12-B13-O14-H42 173°; C12-B13-O15-H43 13°; C11-C12-C16-O17 14°; N2 on C4 equatorial; C5 on C4 axial; C7 on C8 equatorial; B13 on C12 axial; C16 on C12 equatorial	0.093
3	C1-N2-C4-C5 52°; C11-C12-B13-O14 -139°; C12-B13-O14-H42 2°; C12-B13-O15-H43 177°; C11-C12-C16-O17 -129°; hydrogen bond O14-H···N2 1.82 Å	0.102
4	C1-N2-C4-C5 -28°; C11-C12-B13-O14 -126°; C12-B13-O14-H42 177°; C12-B13-O15-H43 4°; C11-C12-C16-O17 30°	0.298
5	C1-N2-C4-C5 107°; C11-C12-B13-O14 45°; C12-B13-O14-H42 175°; C12-B13-O15-H43 179°; C11-C12-C16-O17 -135°; N2 on C4 equatorial; C5 on C4 axial; C7 on C8 equatorial; B13 on C12 axial; C16 on C12 equatorial	0.404

CN(C)[C@]12CCC[C@@H]1CCC[C@]2(B(O)O)C(=O)c1cc[nH]c1

conformer	shape	relative energy (eV)
1	C1-N2-C4-C5 -17°; C11-C12-B13-O14 -156°; C12-B13-O14-H42 1°; C12-B13-O15-H43 -179°; C11-C12-C16-O17 177°; N2 on C4 axial; C5 on C4 equatorial; C7 on C8 equatorial; B13 on C12 axial; C16 on C12 equatorial; hydrogen bond O14-H···O17 1.82 Å	0.000
2	C1-N2-C4-C5 62°; C11-C12-B13-O14 -53°; C12-B13-O14-H42 -2°; C12-B13-O15-H43 179°; C11-C12-C16-O17 8°; N2 on C4 axial; C5 on C4 equatorial; C7 on C8 equatorial; B13 on C12 axial; C16 on C12 equatorial	0.051
3	C1-N2-C4-C5 -64°; C11-C12-B13-O14 -56°; C12-B13-O14-H42 -2°; C12-B13-O15-H43 179°; C11-C12-C16-O17 5°; N2 on C4 axial; C5 on C4 equatorial; C7 on C8 equatorial; B13 on C12 axial; C16 on C12 equatorial	0.067
4	C1-N2-C4-C5 92°; C11-C12-B13-O14 124°; C12-B13-O14-H42 -177°; C12-B13-O15-H43 -178°; C11-C12-C16-O17 -14°; N2 on C4 axial; C5 on C4 equatorial; C7 on C8 equatorial; B13 on C12 axial; C16 on C12 equatorial	0.178
5	C1-N2-C4-C5 151°; C11-C12-B13-O14 -58°; C12-B13-O14-H42 -179°; C12-B13-O15-H43 -176°; C11-C12-C16-O17 -15°; N2 on C4 axial; C5 on C4 equatorial; C7 on C8 equatorial; B13 on C12 axial; C16 on C12 equatorial	0.227